Proton affinities of CCC=CCC(=O)OC (calculated, isolated molecules, 298.15 K, from a machine-learned potential, ±0.5 kcal/mol):

ion formed: atom, proton affinity (kcal/mol)
CCC=CCC(=[OH+])OC: O, 204.9
CCC=CCC(=O)[OH+]C: O, 184.0